Bond dissociation enthalpies, computed (gas phase, 298.15 K, ±2 kJ/mol)

**OC(CC1CO1)C(O)C1CC1**

bond  radicals formed                bond dissociation enthalpy (kJ/mol)
C-O   [OH] + OC([CH]CC1CO1)C1CC1     407
C-C   O[CH]C(O)C1CC1 + [CH2]C1CO1    359
C-C   [CH2]C(O)C(O)C1CC1 + [CH]1CO1  410
C-C   O[CH]CC1CO1 + O[CH]C1CC1       344
C-O   OC([CH]C1CC1)CC1CO1 + [OH]     402
C-C   O[CH]C(O)CC1CO1 + [CH]1CC1     402
O-H   [O]C(CC1CO1)C(O)C1CC1 + [H]    454
C-H   O[C](CC1CO1)C(O)C1CC1 + [H]    392
C-H   OC([CH]C1CO1)C(O)C1CC1 + [H]   410
C-H   OC(C[C]1CO1)C(O)C1CC1 + [H]    432
C-H   OC(CC1[CH]O1)C(O)C1CC1 + [H]   437
C-H   O[C](C(O)CC1CO1)C1CC1 + [H]    387
O-H   [O]C(C(O)CC1CO1)C1CC1 + [H]    443
C-H   OC(CC1CO1)C(O)[C]1CC1 + [H]    448
C-H   OC(CC1CO1)C(O)C1[CH]C1 + [H]   455

**OC(CC1CO1)C(O)c1cccs1**

bond  radicals formed                  bond dissociation enthalpy (kJ/mol)
C-O   [OH] + OC([CH]CC1CO1)c1cccs1     415
C-C   O[CH]C(O)c1cccs1 + [CH2]C1CO1    364
C-C   [CH2]C(O)C(O)c1cccs1 + [CH]1CO1  416
C-C   O[CH]CC1CO1 + O[CH]c1cccs1       301
C-O   OC([CH]c1cccs1)CC1CO1 + [OH]     352
C-C   O[CH]C(O)CC1CO1 + [c]1cccs1      441
O-H   [O]C(CC1CO1)C(O)c1cccs1 + [H]    456
C-H   O[C](CC1CO1)C(O)c1cccs1 + [H]    396
C-H   OC([CH]C1CO1)C(O)c1cccs1 + [H]   413
C-H   OC(C[C]1CO1)C(O)c1cccs1 + [H]    434
C-H   OC(CC1[CH]O1)C(O)c1cccs1 + [H]   434
C-H   O[C](c1cccs1)C(O)CC1CO1 + [H]    343
O-H   [O]C(c1cccs1)C(O)CC1CO1 + [H]    447
C-H   OC(CC1CO1)C(O)c1[c]ccs1 + [H]    484
C-H   OC(CC1CO1)C(O)c1c[c]cs1 + [H]    483
C-H   OC(CC1CO1)C(O)c1cc[c]s1 + [H]    491

**OC(CCF)C(O)C1CCC1**

bond  radicals formed               bond dissociation enthalpy (kJ/mol)
C-O   [OH] + OC([CH]CCF)C1CCC1      405
C-C   O[CH]C(O)C1CCC1 + [CH2]CF     367
C-C   [CH2]C(O)C(O)C1CCC1 + [CH2]F  387
C-F   [CH2]CC(O)C(O)C1CCC1 + [F]    474
C-C   O[CH]CCF + O[CH]C1CCC1        349
C-O   OC([CH]C1CCC1)CCF + [OH]      407
C-C   O[CH]C(O)CCF + [CH]1CCC1      368
O-H   [O]C(CCF)C(O)C1CCC1 + [H]     448
C-H   O[C](CCF)C(O)C1CCC1 + [H]     396
C-H   OC([CH]CF)C(O)C1CCC1 + [H]    420
C-H   OC(C[CH]F)C(O)C1CCC1 + [H]    419
C-H   O[C](C(O)CCF)C1CCC1 + [H]     391
O-H   [O]C(C(O)CCF)C1CCC1 + [H]     447
C-H   OC(CCF)C(O)[C]1CCC1 + [H]     415
C-H   OC(CCF)C(O)C1[CH]CC1 + [H]    420
C-H   OC(CCF)C(O)C1C[CH]C1 + [H]    418